## Computed bonds broken and formed (isolated molecules, 298.15 K, bond dissociation enthalpies in kcal/mol, from a machine-learned potential, ±0.5 kcal/mol)

CS(=O)(=O)C[SiH3] + N (ammonia) → CS(=O)(=O)C[SiH2]N + [H][H] (hydrogen): ΔH -12.9 kcal/mol
  broken: Si-H in CS(=O)(=O)C[SiH3] 92.5, N-H in N (ammonia) 107.2
  formed: Si-N in CS(=O)(=O)C[SiH2]N 108.5, H-H in [H][H] (hydrogen) 104.1

CS(C)(=O)=O (dimethyl sulfone) + BrBr (bromine) → CS(=O)(=O)CBr + Br (hydrogen bromide): ΔH -5.5 kcal/mol
  broken: C-H in CS(C)(=O)=O (dimethyl sulfone) 104.6, Br-Br in BrBr (bromine) 46.0
  formed: C-Br in CS(=O)(=O)CBr 68.9, H-Br in Br (hydrogen bromide) 87.2

CC#CCS(C)=O + CCl (chloromethane) → C (methane) + CC#CCS(=O)CCl: ΔH -0.5 kcal/mol
  broken: H-C in CC#CCS(C)=O 101.6, C-Cl in CCl (chloromethane) 83.6
  formed: H-C in C (methane) 104.7, C-Cl in CC#CCS(=O)CCl 81.0

CC(=O)CCS(C)=O + O (water) → CS(=O)CCO + CC=O (acetaldehyde): ΔH 17.5 kcal/mol
  broken: C-C in CC(=O)CCS(C)=O 83.1, O-H in O (water) 118.6
  formed: C-O in CS(=O)CCO 95.1, C-H in CC=O (acetaldehyde) 89.1

CS(=O)CC(C)(C)C + N (ammonia) → CN (methylamine) + CC(C)CS(C)=O: ΔH 12.4 kcal/mol
  broken: C-C in CS(=O)CC(C)(C)C 84.3, N-H in N (ammonia) 107.2
  formed: C-N in CN (methylamine) 84.2, C-H in CC(C)CS(C)=O 94.9